Deprotonation enthalpies, calculated (isolated molecules, 298.15 K, ±0.4 kcal/mol)

CC#CC=CC(C)=O:

ion formed: atom; deprotonation enthalpy (kcal/mol)
- [CH2-]C(=O)C=CC#CC: C; 359.9

CC#CC=CCO:

- CC#CC=CC[O-]: O; 369.3